Calculated positions (Å), relaxed positions (Å), forces (eV/Å, ±0.009) and work on the way back, half of force times distance (eV), distorted molecules. Atoms in the order of the SMILES, hydrogens last

**CC(=O)C/C=C\c1cccc(-c2ccccc2)c1**

atom x y z x0 y0 z0 Fx Fy Fz work
C1 1.73 -1.97 -2.00 1.73 -1.97 -2.00 -0.01 0.02 0.01 0.00
C2 2.45 -0.69 -1.67 2.45 -0.69 -1.67 0.01 0.01 -0.02 0.00
O3 2.59 0.20 -2.47 2.59 0.20 -2.47 -0.01 -0.02 0.02 0.00
C4 2.97 -0.59 -0.24 2.97 -0.59 -0.24 0.01 0.00 0.00 0.00
C5 3.41 0.78 0.16 3.41 0.78 0.16 0.00 0.01 0.01 0.00
C6 2.70 1.65 0.88 2.70 1.65 0.88 0.01 -0.02 -0.02 0.00
C7 1.32 1.45 1.35 1.32 1.45 1.35 0.02 0.02 0.02 0.00
C8 0.96 1.82 2.65 0.96 1.82 2.65 0.00 -0.01 -0.02 0.00
C9 -0.33 1.60 3.11 -0.33 1.60 3.11 -0.04 -0.01 -0.01 0.00
C10 -1.29 1.02 2.28 -1.29 1.02 2.28 0.05 0.03 0.05 0.00
C11 -0.96 0.67 0.98 -0.96 0.67 0.98 -0.05 -0.05 0.08 0.00
C12 -1.96 0.05 0.07 -1.96 0.05 0.07 0.56 0.29 0.74 0.00
C13 -1.98 0.37 -1.29 -1.98 0.37 -1.29 2.70 1.30 4.02 0.00
C14 -2.91 -0.28 -1.93 -2.91 -0.22 -2.14 -0.04 2.91 -11.51 1.30
C15 -3.83 -1.14 -1.64 -3.83 -1.14 -1.64 -2.66 -3.07 2.99 0.00
C16 -3.81 -1.47 -0.29 -3.81 -1.47 -0.29 -0.59 -0.65 0.58 0.00
C17 -2.88 -0.87 0.56 -2.88 -0.87 0.56 0.02 0.01 0.06 0.00
C18 0.34 0.90 0.52 0.34 0.90 0.52 -0.01 0.01 0.03 0.00
H19 2.27 -2.84 -1.62 2.27 -2.84 -1.62 0.00 0.00 0.00 0.00
H20 0.75 -1.96 -1.51 0.75 -1.96 -1.51 0.00 -0.01 0.00 0.00
H21 1.59 -2.05 -3.08 1.59 -2.05 -3.08 0.00 0.00 -0.02 0.00
H22 2.19 -0.96 0.43 2.19 -0.96 0.43 0.00 0.00 0.01 0.00
H23 3.80 -1.29 -0.16 3.80 -1.29 -0.16 0.00 0.00 0.00 0.00
H24 4.41 1.08 -0.15 4.41 1.08 -0.15 0.00 0.00 0.00 0.00
H25 3.17 2.59 1.17 3.17 2.59 1.17 -0.01 0.00 0.00 0.00
H26 1.70 2.27 3.31 1.70 2.27 3.31 0.00 0.00 0.00 0.00
H27 -0.60 1.89 4.12 -0.60 1.89 4.12 0.00 0.00 0.00 0.00
H28 -2.29 0.87 2.64 -2.29 0.87 2.64 0.00 -0.01 0.00 0.00
H29 -1.28 1.10 -1.68 -1.28 1.10 -1.68 -0.26 -0.15 -0.28 0.00
H30 -2.92 0.04 -3.19 -2.92 0.04 -3.19 0.03 -0.85 3.36 0.00
H31 -4.55 -1.60 -2.30 -4.55 -1.60 -2.30 0.26 0.27 -0.18 0.00
H32 -4.51 -2.19 0.10 -4.51 -2.19 0.10 0.00 -0.03 0.13 0.00
H33 -2.86 -1.15 1.61 -2.86 -1.15 1.61 0.00 0.00 -0.02 0.00
H34 0.60 0.66 -0.50 0.60 0.66 -0.50 0.01 -0.01 -0.03 0.00

Sum of the work: 1.30 eV. Energy above the relaxed shape: 1.41 eV

**CC(=O)C[C@H]1C=C[C@H](c2cccs2)C=C1**

atom x y z x0 y0 z0 Fx Fy Fz work
C1 0.34 -1.85 4.62 0.41 -1.84 4.60 3.28 0.59 -0.99 0.13
C2 0.79 -0.79 3.60 0.77 -0.78 3.59 -2.86 1.73 0.65 0.03
O3 0.85 0.41 3.90 0.90 0.38 3.90 0.58 -1.45 -0.06 0.04
C4 0.89 -1.21 2.19 0.95 -1.25 2.16 5.29 -1.48 -1.11 0.20
C5 1.02 -0.09 1.07 1.00 -0.13 1.13 -2.20 -3.18 2.84 0.17
C6 1.56 -0.74 -0.12 1.46 -0.67 -0.19 -14.98 6.65 -3.82 1.12
C7 0.75 -0.60 -1.29 0.72 -0.67 -1.30 6.29 -3.30 1.88 0.01
C8 -0.49 -0.03 -1.41 -0.66 -0.08 -1.39 -8.71 -0.17 -1.66 0.73
C9 -0.82 0.83 -2.65 -0.76 0.90 -2.53 3.72 1.58 3.05 0.35
C10 -1.49 0.83 -3.80 -1.54 0.80 -3.66 -1.75 -4.43 3.57 0.36
C11 -1.32 2.01 -4.48 -1.38 1.90 -4.54 -18.46 -17.21 -13.74 1.91
C12 -0.60 2.75 -4.10 -0.49 2.81 -4.07 18.65 21.21 9.25 1.80
S13 0.07 2.37 -2.53 0.17 2.35 -2.56 -0.06 -0.62 -0.34 0.01
C14 -1.08 0.60 -0.20 -1.08 0.55 -0.09 4.43 -0.98 5.52 0.33
C15 -0.37 0.49 1.10 -0.34 0.54 1.02 -2.65 2.64 -4.95 0.22
H16 -0.66 -2.15 4.57 -0.63 -2.13 4.44 -1.54 -0.23 -0.66 0.02
H17 0.47 -1.33 5.59 0.53 -1.46 5.60 0.51 -1.08 -0.16 0.08
H18 1.00 -2.73 4.27 1.02 -2.74 4.45 -0.90 0.89 1.69 0.14
H19 2.05 -1.83 2.23 1.89 -1.82 2.14 -2.91 1.53 -0.15 0.25
H20 0.26 -2.01 1.86 0.17 -1.97 1.91 -0.67 -0.28 0.18 0.03
H21 1.71 0.55 1.43 1.72 0.60 1.49 2.06 2.46 1.37 0.11
H22 2.36 -1.11 -0.18 2.45 -1.11 -0.22 11.23 -5.37 -0.43 0.51
H23 1.05 -1.15 -2.19 1.12 -1.09 -2.22 0.34 0.36 0.24 0.02
H24 -1.35 -0.90 -1.67 -1.37 -0.88 -1.63 2.06 1.17 0.67 0.00
H25 -2.22 -0.01 -3.74 -2.20 -0.04 -3.83 0.25 0.79 -1.60 0.06
H26 -1.87 1.90 -5.46 -1.90 2.00 -5.48 0.73 1.27 0.71 0.05
H27 -0.17 3.77 -4.45 -0.18 3.74 -4.53 -1.24 -1.94 0.11 0.03
H28 -1.96 1.15 -0.14 -2.04 1.06 -0.09 -1.63 0.64 -0.60 0.02
H29 -0.79 1.16 1.96 -0.70 1.04 1.91 1.14 -1.78 -1.46 0.19

Sum of the work: 8.94 eV. Energy above the relaxed shape: 8.26 eV

**FC(F)(F)/C=C\CCc1ccccc1**

atom x y z x0 y0 z0 Fx Fy Fz work
F1 -2.70 -2.67 3.13 -2.69 -2.70 3.12 -0.29 -0.78 0.43 0.01
C2 -2.40 -1.55 2.54 -2.39 -1.53 2.54 0.30 2.08 0.41 0.02
F3 -1.46 -0.92 3.31 -1.46 -0.94 3.30 -0.52 -0.51 -0.47 0.01
F4 -3.49 -0.73 2.59 -3.49 -0.76 2.62 0.24 -0.43 0.13 0.01
C5 -1.95 -1.75 1.15 -1.94 -1.74 1.13 0.70 0.66 -1.16 0.02
C6 -1.47 -0.78 0.34 -1.45 -0.77 0.35 -0.41 0.35 2.18 0.01
C7 -1.28 0.69 0.74 -1.27 0.66 0.73 0.63 -1.27 -0.64 0.03
C8 0.22 1.05 0.88 0.22 1.02 0.89 -0.34 -0.95 0.48 0.02
C9 1.02 0.79 -0.36 1.01 0.79 -0.37 -0.85 0.42 0.24 0.00
C10 0.92 1.69 -1.41 0.92 1.69 -1.43 0.25 0.86 -1.65 0.02
C11 1.63 1.48 -2.63 1.62 1.47 -2.61 -1.85 0.88 1.88 0.02
C12 2.38 0.36 -2.74 2.42 0.35 -2.75 1.96 -1.19 -1.39 0.05
C13 2.51 -0.54 -1.70 2.53 -0.55 -1.69 -0.43 -1.06 1.20 0.01
C14 1.75 -0.36 -0.49 1.83 -0.33 -0.51 1.85 0.77 -3.10 0.12
H15 -2.02 -2.77 0.82 -2.03 -2.76 0.77 -0.01 -0.25 -0.21 0.00
H16 -1.13 -1.04 -0.62 -1.14 -1.05 -0.65 0.22 -0.34 -0.97 0.02
H17 -1.70 1.28 -0.04 -1.69 1.28 -0.07 -0.25 0.46 -0.48 0.01
H18 -1.79 0.91 1.64 -1.80 0.90 1.65 -0.36 0.12 0.69 0.00
H19 0.27 2.09 1.17 0.29 2.07 1.19 0.20 0.24 0.14 0.00
H20 0.65 0.42 1.68 0.64 0.43 1.71 -0.20 0.46 -0.06 0.00
H21 0.28 2.58 -1.33 0.30 2.57 -1.33 0.47 -0.56 0.11 0.01
H22 1.54 2.16 -3.43 1.54 2.18 -3.42 -0.04 0.42 -0.35 0.00
H23 2.96 0.19 -3.68 2.97 0.18 -3.66 -0.51 0.03 0.86 0.01
H24 3.19 -1.42 -1.83 3.16 -1.43 -1.79 -0.77 0.80 0.29 0.01
H25 1.88 -1.03 0.29 1.91 -1.03 0.31 0.04 -1.21 1.44 0.02

Sum of the work: 0.41 eV. Energy above the relaxed shape: 0.40 eV

**O=[N+]([O-])OCCC1CCC1**

atom x y z x0 y0 z0 Fx Fy Fz work
O1 -2.59 2.71 2.12 -2.59 2.73 2.12 0.38 1.83 0.06 0.02
N2 -2.45 1.55 2.04 -2.44 1.54 2.04 0.19 -2.34 -0.38 0.01
O3 -3.26 0.68 2.21 -3.22 0.66 2.26 -0.34 -0.52 0.15 0.00
O4 -1.15 1.12 1.65 -1.15 1.18 1.64 0.24 1.38 0.19 0.04
C5 -0.94 -0.30 1.51 -0.96 -0.25 1.53 -1.38 1.18 1.35 0.06
C6 0.43 -0.44 1.07 0.46 -0.43 1.04 1.72 3.83 -1.63 0.07
C7 0.67 0.17 -0.37 0.68 0.12 -0.35 0.13 -3.63 0.80 0.10
C8 2.00 -0.22 -1.09 2.00 -0.22 -1.08 1.16 0.35 1.77 0.01
C9 1.18 -0.38 -2.35 1.20 -0.33 -2.39 1.36 3.61 -2.73 0.16
C10 -0.09 -0.47 -1.56 -0.07 -0.54 -1.54 1.65 -4.02 1.71 0.17
H11 -1.63 -0.62 0.78 -1.69 -0.64 0.82 -0.83 -0.85 -0.52 0.02
H12 -1.07 -0.75 2.49 -1.13 -0.70 2.50 -0.42 -0.26 -0.03 0.01
H13 1.12 0.08 1.76 1.15 0.03 1.75 -0.31 -0.54 -0.20 0.01
H14 0.61 -1.43 1.02 0.66 -1.51 1.04 0.96 -3.03 -0.07 0.14
H15 0.52 1.18 -0.39 0.51 1.19 -0.37 -0.31 2.75 0.16 0.02
H16 2.86 0.49 -0.98 2.81 0.51 -1.03 -0.98 -0.34 -0.65 0.04
H17 2.41 -1.15 -0.72 2.38 -1.19 -0.76 -0.41 -0.21 0.02 0.01
H18 1.52 -1.15 -3.06 1.47 -1.12 -3.09 -0.48 0.31 0.10 0.02
H19 1.24 0.73 -2.88 1.17 0.62 -2.92 -0.22 -2.79 0.78 0.15
H20 -0.26 -1.63 -1.39 -0.25 -1.60 -1.34 0.02 2.17 0.07 0.03
H21 -0.96 -0.06 -1.89 -1.00 -0.08 -1.88 -2.12 1.12 -0.97 0.03

Sum of the work: 1.11 eV. Energy above the relaxed shape: 1.11 eV